Calculated reaction energies (gas phase, 298.15 K, ±3 kJ/mol)

reaction	type	heat of reaction (kJ/mol)	ΔG (kJ/mol)
CC(C)COC(=O)NCS + C ⇌ CCC + CCOC(=O)NCS	exchange of groups with methane	19	10
CCCNC(=O)OC + O ⇌ CCCN + COC(=O)O	hydrolysis of the C(=O)-N bond	38	35
CCCNC(=O)OCC + O ⇌ CCCNC(=O)O + CCO	hydrolysis of the C(=O)-O bond	17	10
CCCNC(=O)OCC(=O)O + O ⇌ CCCN + O=C(O)COC(=O)O	hydrolysis of the C(=O)-N bond	45	38
CCCNC(=O)OCC(C)(C)C + ClCl ⇌ CCC(Cl)NC(=O)OCC(C)(C)C + Cl	chlorination of a saturated carbon	-135	-132
CCCNC(=O)OCC(C)=O + NO ⇌ CCCNC(=O)OCC(C)=NO + O	oxime formation	-41	-38
CCCNC(=O)OCC(F)(F)F + O ⇌ CCCN + O=C(O)OCC(F)(F)F	hydrolysis of the C(=O)-N bond	46	39
CCCNC(=O)OCCN + C ⇌ CC + CCNC(=O)OCCN	exchange of groups with methane	12	8
CCCNC(=O)OCCl + O ⇌ CCCN + O=C(O)OCCl	hydrolysis of the C(=O)-N bond	39	33
CCCNC(=O)OCF + ClCl ⇌ CCCNC(=O)OC(F)Cl + Cl	chlorination of a saturated carbon	-120	-116
CCCNC(=O)OCN(C)C + O ⇌ CCCN + CN(C)COC(=O)O	hydrolysis of the C(=O)-N bond	39	32
CCCNC(=O)OCO + C ⇌ CCC + CNC(=O)OCO	exchange of groups with methane	21	10